# Calculated conformers (gas phase, atoms numbered as in the SMILES, hydrogens last, machine-learned potential, ±0.1 kcal/mol)

## CC(C)(C)C/N=C\CCN

| conformer | shape | relative energy (kcal/mol) |
| --- | --- | --- |
| 1 | C1-C2-C5-N6 180°; C2-C5-N6-C7 -152°; N6-C7-C8-C9 105°; C7-C8-C9-N10 -65°; C8-C9-N10-H27 65° | 0.00 |
| 2 | C1-C2-C5-N6 -60°; C2-C5-N6-C7 -179°; N6-C7-C8-C9 -174°; C7-C8-C9-N10 63°; C8-C9-N10-H27 67° | 0.68 |
| 3 | C1-C2-C5-N6 -61°; C2-C5-N6-C7 -178°; N6-C7-C8-C9 111°; C7-C8-C9-N10 -65°; C8-C9-N10-H27 57° | 0.68 |
| 4 | C1-C2-C5-N6 178°; C2-C5-N6-C7 118°; N6-C7-C8-C9 104°; C7-C8-C9-N10 -65°; C8-C9-N10-H27 -60° | 0.95 |
| 5 | C1-C2-C5-N6 -60°; C2-C5-N6-C7 -173°; N6-C7-C8-C9 101°; C7-C8-C9-N10 175°; C8-C9-N10-H27 66° | 1.25 |

## CC(C)(C)C/N=C/CS(C)(=O)=O

| conformer | shape | relative energy (kcal/mol) |
| --- | --- | --- |
| 1 | C1-C2-C5-N6 175°; C2-C5-N6-C7 114°; N6-C7-C8-S9 94°; C7-C8-S9-C10 -74° | 0.00 |
| 2 | C1-C2-C5-N6 60°; C2-C5-N6-C7 -124°; N6-C7-C8-S9 103°; C7-C8-S9-C10 -69° | 0.09 |
| 3 | C1-C2-C5-N6 -63°; C2-C5-N6-C7 -133°; N6-C7-C8-S9 -118°; C7-C8-S9-C10 66° | 0.10 |
| 4 | C1-C2-C5-N6 -60°; C2-C5-N6-C7 -121°; N6-C7-C8-S9 106°; C7-C8-S9-C10 -69° | 0.11 |

## CC(C)C/C=N/CBr

| conformer | shape | relative energy (kcal/mol) |
| --- | --- | --- |
| 1 | C1-C2-C4-C5 -65°; C2-C4-C5-N6 115°; C5-N6-C7-Br8 107° | 0.00 |
| 2 | C1-C2-C4-C5 -168°; C2-C4-C5-N6 10°; C5-N6-C7-Br8 112° | 0.28 |
| 3 | C1-C2-C4-C5 -62°; C2-C4-C5-N6 124°; C5-N6-C7-Br8 -109° | 0.38 |
| 4 | C1-C2-C4-C5 59°; C2-C4-C5-N6 104°; C5-N6-C7-Br8 104° | 0.86 |
| 5 | C1-C2-C4-C5 61°; C2-C4-C5-N6 -116°; C5-N6-C7-Br8 111° | 1.25 |

## CC(C)C/C=N\CC(C)C

| conformer | shape | relative energy (kcal/mol) |
| --- | --- | --- |
| 1 | C1-C2-C4-C5 -170°; C2-C4-C5-N6 -115°; C5-N6-C7-C8 176°; N6-C7-C8-C9 -63° | 0.00 |
| 2 | C1-C2-C4-C5 -173°; C2-C4-C5-N6 -146°; C5-N6-C7-C8 117°; N6-C7-C8-C9 170° | 0.04 |
| 3 | C1-C2-C4-C5 -67°; C2-C4-C5-N6 114°; C5-N6-C7-C8 179°; N6-C7-C8-C9 -64° | 0.09 |
| 4 | C1-C2-C4-C5 -170°; C2-C4-C5-N6 -116°; C5-N6-C7-C8 -90°; N6-C7-C8-C9 178° | 0.47 |
| 5 | C1-C2-C4-C5 -67°; C2-C4-C5-N6 108°; C5-N6-C7-C8 111°; N6-C7-C8-C9 -68° | 0.66 |

## CC(C)C/C=N/CCN

| conformer | shape | relative energy (kcal/mol) |
| --- | --- | --- |
| 1 | C1-C2-C4-C5 -65°; C2-C4-C5-N6 119°; C5-N6-C7-C8 126°; N6-C7-C8-N9 64°; C7-C8-N9-H24 -173° | 0.00 |
| 2 | C1-C2-C4-C5 -57°; C2-C4-C5-N6 120°; C5-N6-C7-C8 124°; N6-C7-C8-N9 -62°; C7-C8-N9-H24 67° | 0.17 |
| 3 | C1-C2-C4-C5 174°; C2-C4-C5-N6 120°; C5-N6-C7-C8 -126°; N6-C7-C8-N9 -60°; C7-C8-N9-H24 -65° | 0.24 |
| 4 | C1-C2-C4-C5 71°; C2-C4-C5-N6 9°; C5-N6-C7-C8 125°; N6-C7-C8-N9 60°; C7-C8-N9-H24 -50° | 0.38 |
| 5 | C1-C2-C4-C5 -172°; C2-C4-C5-N6 -119°; C5-N6-C7-C8 120°; N6-C7-C8-N9 176°; C7-C8-N9-H24 173° | 1.22 |

## CC(C)C/C=N/CCl

| conformer | shape | relative energy (kcal/mol) |
| --- | --- | --- |
| 1 | C1-C2-C4-C5 -65°; C2-C4-C5-N6 116°; C5-N6-C7-Cl8 111° | 0.00 |
| 2 | C1-C2-C4-C5 -168°; C2-C4-C5-N6 9°; C5-N6-C7-Cl8 115° | 0.23 |
| 3 | C1-C2-C4-C5 64°; C2-C4-C5-N6 -121°; C5-N6-C7-Cl8 115° | 0.28 |
| 4 | C1-C2-C4-C5 -178°; C2-C4-C5-N6 96°; C5-N6-C7-Cl8 107° | 0.73 |
| 5 | C1-C2-C4-C5 60°; C2-C4-C5-N6 108°; C5-N6-C7-Cl8 111° | 0.86 |